# Computed bonds broken and formed (gas phase, 298.15 K, bond dissociation enthalpies in kcal/mol, ±0.6 kcal/mol)

CC(=O)Cc1c[nH]c(=O)nc1N + hydrogen, [H][H] → Cc1c[nH]c(=O)nc1N + acetaldehyde, CC=O
Broken: C-C in CC(=O)Cc1c[nH]c(=O)nc1N 73.0, H-H in hydrogen, [H][H] 104.1
Formed: C-H in Cc1c[nH]c(=O)nc1N 89.9, C-H in acetaldehyde, CC=O 89.1
ΔH = 177.1 - 179.0 = -1.9 kcal/mol

CC(C)c1c[nH]c(=O)nc1N + hydrogen peroxide, OO → water, O + CC(C)(O)c1c[nH]c(=O)nc1N
Broken: H-C in CC(C)c1c[nH]c(=O)nc1N 89.4, O-O in hydrogen peroxide, OO 50.1
Formed: H-O in water, O 118.6, C-O in CC(C)(O)c1c[nH]c(=O)nc1N 89.8
ΔH = 139.5 - 208.4 = -68.9 kcal/mol

COCc1c[nH]c(=O)nc1N + hydrogen peroxide, OO → COCO + Nc1nc(=O)[nH]cc1O
Broken: C-C in COCc1c[nH]c(=O)nc1N 105.3, O-O in hydrogen peroxide, OO 50.1
Formed: C-O in COCO 97.7, C-O in Nc1nc(=O)[nH]cc1O 109.8
ΔH = 155.4 - 207.5 = -52.1 kcal/mol

NCc1c[nH]c(=O)nc1N + hydrogen chloride, Cl → NCCl + Nc1cc[nH]c(=O)n1
Broken: C-C in NCc1c[nH]c(=O)nc1N 102.3, Cl-H in hydrogen chloride, Cl 103.0
Formed: C-Cl in NCCl 81.9, C-H in Nc1cc[nH]c(=O)n1 116.5
ΔH = 205.3 - 198.4 = 6.9 kcal/mol